Effects of one substituent (calculated, isolated molecules, 298.15 K, machine-learned potential, ±2 kJ/mol)

Bond dissociation enthalpy:

substituent	molecule	product	bond dissociation enthalpy (kJ/mol)
4-pyridyl	NCC1C=C1c1ccncc1	NCC1[C]=C1c1ccncc1 + [H]	451
4-chlorophenyl	NCC1C=C1c1ccc(Cl)cc1	NCC1[C]=C1c1ccc(Cl)cc1 + [H]	452
hydroxymethyl	NCC1C=C1CO	NCC1[C]=C1CO + [H]	445
H	NCC1C=C1	NCC1[C]=C1 + [H]	449
2-oxopropyl	CC(=O)CC1=CC1CN	CC(=O)CC1=[C]C1CN + [H]	448

Deprotonation enthalpy:

substituent	molecule	product	deprotonation enthalpy (kJ/mol)
aminomethyl	C#CCNS(=O)(=O)c1cccc(CN)c1	C#CC[N-]S(=O)(=O)c1cccc(CN)c1	1412
amino	C#CCNS(=O)(=O)c1cccc(N)c1	C#CC[N-]S(=O)(=O)c1cccc(N)c1	1428
fluoro	C#CCNS(=O)(=O)c1cccc(F)c1	C#CC[N-]S(=O)(=O)c1cccc(F)c1	1407
methyl	C#CCNS(=O)(=O)c1cccc(C)c1	C#CC[N-]S(=O)(=O)c1cccc(C)c1	1424
isopropyl	C#CCNS(=O)(=O)c1cccc(C(C)C)c1	C#CC[N-]S(=O)(=O)c1cccc(C(C)C)c1	1423

Proton affinity:

substituent	molecule	product	proton affinity (kJ/mol)
methylsulfonyl	COC(=O)COC(=O)NCS(C)(=O)=O	COC(=O)C[OH+]C(=O)NCS(C)(=O)=O	762
H	CNC(=O)OCC(=O)OC	CNC(=O)[OH+]CC(=O)OC	797
ethyl	CCCNC(=O)OCC(=O)OC	CCCNC(=O)[OH+]CC(=O)OC	801
methylthio	COC(=O)COC(=O)NCSC	COC(=O)C[OH+]C(=O)NCSC	777
tert-butyl	COC(=O)COC(=O)NCC(C)(C)C	COC(=O)C[OH+]C(=O)NCC(C)(C)C	805